**Calculated conformers (gas phase, atoms numbered as in the SMILES, hydrogens last, ±0.1 kcal/mol)**

**FC(F)(F)O[C@H]1CC[C@@H](Oc2ccccc2)C1**

conformer: shape, energy above the lowest (kcal/mol)
- 1: F1-C2-O5-C6 57°; C2-O5-C6-C7 157°; C8-C9-O10-C11 -173°; C9-O10-C11-C12 180°, 0.00
- 2: F1-C2-O5-C6 61°; C2-O5-C6-C7 86°; C8-C9-O10-C11 -175°; C9-O10-C11-C12 -176°, 0.21
- 3: F1-C2-O5-C6 56°; C2-O5-C6-C7 154°; C8-C9-O10-C11 -77°; C9-O10-C11-C12 -3°, 0.29
- 4: F1-C2-O5-C6 -176°; C2-O5-C6-C7 95°; C8-C9-O10-C11 -77°; C9-O10-C11-C12 0°, 0.40
- 5: F1-C2-O5-C6 -177°; C2-O5-C6-C7 100°; C8-C9-O10-C11 -168°; C9-O10-C11-C12 -3°, 0.56

**FC(F)(F)O[C@H]1CC[C@H]([SiH3])C1**

- 1: F1-C2-O5-C6 57°; C2-O5-C6-C7 146°, 0.00
- 2: F1-C2-O5-C6 177°; C2-O5-C6-C7 150°, 0.03
- 3: F1-C2-O5-C6 -178°; C2-O5-C6-C7 98°, 0.04
- 4: F1-C2-O5-C6 -57°; C2-O5-C6-C7 99°, 0.05

**FC(F)(F)O[C@H]1CC[C@@H]([SiH3])C1**

- 1: F1-C2-O5-C6 -56°; C2-O5-C6-C7 100°, 0.00
- 2: F1-C2-O5-C6 55°; C2-O5-C6-C7 149°, 0.00
- 3: F1-C2-O5-C6 54°; C2-O5-C6-C7 152°, 0.02
- 4: F1-C2-O5-C6 56°; C2-O5-C6-C7 149°, 0.11
- 5: F1-C2-O5-C6 -56°; C2-O5-C6-C7 91°, 0.49